A distorted molecule, calculated positions (pm), relaxed positions (pm), forces (nN, ±0.014) and work on the way back, half of force times distance (zJ). Atoms in the order of the SMILES, hydrogens last

COC(=O)c1ccc(CC(=O)O)cc1:

atom  x (pm)  y (pm)  z (pm)  x0 (pm)  y0 (pm)  z0 (pm)  Fx (nN)  Fy (nN)  Fz (nN)  work (zJ)
C1    83.6    -119.7  -444.5  87.3     -127.1   -444.6   0.574    -5.039   3.363    20
O2    30.2    -104.7  -307.6  33.2     -107.6   -313.6   4.987    0.759    -2.114   13
C3    135.4   -68.5   -213.5  122.4    -64.9    -222.9   -20.107  -1.916   1.549    120
O4    244.9   -58.0   -232.2  238.7    -45.9    -248.5   11.810   0.971    -2.384   -11
C5    49.5    -44.6   -81.7   61.6     -44.0    -88.9    27.145   4.231    -4.256   181
C6    -69.3   -57.2   -55.4   -74.1    -65.3    -64.9    -18.412  -6.561   -8.557   111
C7    -124.1  -44.9   62.6    -126.0   -43.5    62.0     -4.899   1.704    6.675    4
C8    -40.3   5.7     162.7   -43.5    -0.8     165.9    -13.090  -4.602   4.221    43
C9    -102.3  16.6    303.7   -101.8   25.8     302.6    4.071    6.018    -3.689   31
C10   -156.7  159.6   295.5   -150.9   168.1    310.4    11.518   -0.248   4.745    68
O11   -264.0  194.4   281.0   -263.9   203.9    290.6    -8.273   2.283    -1.797   2
O12   -48.5   252.5   323.5   -50.9    253.8    339.2    -2.467   -1.536   -0.664   -3
C13   82.8    14.5    144.5   92.1     20.5     141.1    20.337   4.968    -5.198   118
C14   151.3   3.0     10.0    144.5    -1.0     14.5     -12.734  -2.516   5.335    60
H15   125.9   -37.7   -486.9  125.6    -33.3    -483.7   1.216    4.843    -1.047   9
H16   6.4     -156.5  -505.8  4.8      -163.0   -505.1   -1.770   -0.487   -0.748   3
H17   167.3   -193.8  -450.1  167.7    -200.0   -441.8   -1.227   0.400    0.850    2
H18   -131.5  -99.5   -153.5  -138.0   -98.6    -145.2   1.832    1.791    4.533    14
H19   -231.6  -63.5   96.5    -231.4   -59.4    80.6     2.515    0.287    -1.988   17
H20   -21.1   2.7     373.1   -26.4    9.6      379.4    -0.532   0.196    0.965    5
H21   -189.0  -32.5   316.8   -187.0   -39.1    321.0    -3.856   -4.278   0.742    12
H22   -90.9   339.2   333.6   -89.4    342.3    337.0    0.194    -0.438   -0.341   -1
H23   160.3   60.6    212.0   156.3    54.4     221.2    -2.320   -1.262   0.437    11
H24   250.4   18.7    -8.7    249.2    15.1     -6.2     3.488    0.433    -0.635   -4

Sum of the work: 822 zJ. Energy above the relaxed shape: 798 zJ